# Conformers of O[C@H](C[C@@H]1CO1)[C@@H](O)c1ccc(C(F)(F)F)cc1 (calculated, gas phase, atoms numbered as in the SMILES, hydrogens last, from a machine-learned potential, ±0.1 kcal/mol)

conformer: shape | ΔE (kcal/mol)
1: H19-O1-C2-C3 -39°; O1-C2-C3-C4 61°; C2-C3-C4-C5 27°; O1-C2-C7-O8 58°; C2-C7-O8-H27 -46°; hydrogen bond O1-H···O6 1.89 Å; hydrogen bond O8-H···O1 2.18 Å | 0.00
2: H19-O1-C2-C3 16°; O1-C2-C3-C4 -59°; C2-C3-C4-C5 131°; O1-C2-C7-O8 55°; C2-C7-O8-H27 -50°; hydrogen bond O1-H···O6 1.95 Å; hydrogen bond O8-H···O1 2.27 Å | 1.48
3: H19-O1-C2-C3 -50°; O1-C2-C3-C4 66°; C2-C3-C4-C5 32°; O1-C2-C7-O8 -53°; C2-C7-O8-H27 37°; hydrogen bond O1-H···O6 1.94 Å; hydrogen bond O8-H···O1 2.09 Å | 2.22
4: H19-O1-C2-C3 179°; O1-C2-C3-C4 165°; C2-C3-C4-C5 152°; O1-C2-C7-O8 -173°; C2-C7-O8-H27 -69°; hydrogen bond O8-H···O6 1.87 Å | 2.31
5: H19-O1-C2-C3 -73°; O1-C2-C3-C4 49°; C2-C3-C4-C5 125°; O1-C2-C7-O8 56°; C2-C7-O8-H27 -50°; hydrogen bond O8-H···O1 2.20 Å | 2.63